Geometry and vibrations, calculated (isolated molecules, Å, at the energy minimum)

**C=C[C@H]1CCC[C@H](CC)C1, C10H18**

28
C=C[C@H]1CCC[C@H](CC)C1 C10H18
C 0.9506 -0.2116 -2.5841
C 0.3020 0.8923 -2.2150
C 0.2296 1.4936 -0.8367
C -1.2058 1.9225 -0.5088
C -2.0987 0.7204 -0.2291
C -1.5287 -0.1137 0.9120
C -0.1115 -0.5938 0.6085
C 0.4435 -1.4144 1.7694
C 1.7837 -2.0774 1.4793
C 0.7840 0.6014 0.2755
H 1.4933 -0.8261 -1.8792
H 0.9563 -0.5286 -3.6172
H -0.2218 1.4565 -2.9818
H 0.8400 2.4029 -0.8719
H -1.1867 2.5656 0.3755
H -1.6077 2.5204 -1.3296
H -2.1684 0.1014 -1.1279
H -3.1104 1.0514 0.0096
H -1.5098 0.4903 1.8266
H -2.1706 -0.9739 1.1148
H -0.1655 -1.2457 -0.2698
H -0.2880 -2.1852 2.0256
H 0.5311 -0.7691 2.6489
H 1.7195 -2.7021 0.5871
H 2.5715 -1.3434 1.3167
H 2.0940 -2.7130 2.3077
H 0.8851 1.2095 1.1811
H 1.7895 0.2698 0.0127

Harmonic vibrations (cm^-1): 67, 99, 123, 149, 213, 226, 266, 299, 351, 386, 426, 441, 462, 515, 580, 724, 762, 799, 815, 875, 891, 907, 931, 934, 965, 999, 1026, 1032, 1042, 1063, 1088, 1096, 1129, 1140, 1155, 1190, 1225, 1259, 1284, 1296, 1321, 1325, 1342, 1344, 1372, 1374, 1383, 1393, 1404, 1408, 1417, 1455, 1486, 1488, 1495, 1496, 1506, 1510, 1516, 1689, 2999, 3000, 3010, 3013, 3024, 3026, 3027, 3035, 3054, 3063, 3069, 3077, 3079, 3106, 3117, 3127, 3151, 3236
Zero-point energy: 7.078 eV
Entropy at 298.15 K (vibrations below 60 cm^-1 counted as 60): 416.7 J/(mol K)
Rotational constants (GHz): 1.712, 1.058, 0.781

**C=C[C@H]1CCC[C@@H](CC)C1, C10H18**

28
C=C[C@H]1CCC[C@@H](CC)C1 C10H18
C 0.9569 -3.6726 1.2447
C 0.7209 -2.3880 1.5075
C -0.0084 -1.4481 0.6008
C -1.2742 -0.9089 1.2705
C -2.0016 0.0789 0.3673
C -1.0888 1.2251 -0.0544
C 0.1846 0.7182 -0.7275
C 1.1340 1.8503 -1.1102
C 0.5623 2.8307 -2.1258
C 0.8924 -0.2837 0.1817
H 1.4900 -4.3041 1.9406
H 0.6198 -4.1246 0.3206
H 1.0717 -1.9650 2.4454
H -0.3031 -1.9980 -0.3002
H -0.9911 -0.4094 2.2033
H -1.9289 -1.7390 1.5409
H -2.8862 0.4694 0.8729
H -2.3543 -0.4461 -0.5256
H -1.6282 1.9005 -0.7197
H -0.8058 1.8083 0.8298
H -0.1060 0.1932 -1.6471
H 1.4230 2.3864 -0.2010
H 2.0508 1.4113 -1.5118
H -0.2844 3.3832 -1.7214
H 0.2218 2.3065 -3.0198
H 1.3132 3.5577 -2.4320
H 1.2332 0.2385 1.0841
H 1.7860 -0.6708 -0.3137

Harmonic vibrations (cm^-1): 66, 80, 121, 127, 203, 239, 263, 274, 334, 353, 401, 429, 460, 520, 541, 681, 767, 799, 847, 881, 889, 925, 931, 952, 964, 988, 1021, 1041, 1059, 1071, 1095, 1106, 1122, 1142, 1182, 1206, 1241, 1264, 1282, 1297, 1308, 1319, 1325, 1340, 1354, 1375, 1383, 1390, 1396, 1406, 1417, 1464, 1482, 1488, 1493, 1495, 1505, 1508, 1516, 1692, 2982, 2996, 3004, 3006, 3015, 3018, 3022, 3036, 3055, 3063, 3073, 3075, 3079, 3108, 3119, 3126, 3143, 3233
Zero-point energy: 7.065 eV
Entropy at 298.15 K (vibrations below 60 cm^-1 counted as 60): 423.5 J/(mol K)
Rotational constants (GHz): 2.423, 0.729, 0.598